## Bond dissociation enthalpies, calculated (gas phase, 298.15 K, ±0.5 kcal/mol)

### C#CCc1ccc(F)cc1

bond: radicals formed; bond dissociation enthalpy (kcal/mol)
C-H: C#C[CH]c1ccc(F)cc1 + [H] (hydrogen atom); 78.9
C-C: C#C[CH2] + Fc1cc[c]cc1; 91.1
C-C: [C]#C + [CH2]c1ccc(F)cc1; 111.6
C-H: C#CCc1[c]cc(F)cc1 + [H] (hydrogen atom); 113.2
C-H: C#CCc1c[c]c(F)cc1 + [H] (hydrogen atom); 114.6
C-F: C#CCc1cc[c]cc1 + [F] (fluorine atom); 126.6
C-H: [C]#CCc1ccc(F)cc1 + [H] (hydrogen atom); 133.0

### CC(=O)C1C=CC1

C-C: C[C]=O (acetyl radical) + [CH]1C=CC1; 74.1
C-H: CC(=O)[C]1C=CC1 + [H] (hydrogen atom); 83.6
C-C: [CH3] (methyl radical) + O=[C]C1C=CC1; 84.2
C-H: CC(=O)C1[CH]C=C1 + [H] (hydrogen atom); 91.0
C-H: [CH2]C(=O)C1C=CC1 + [H] (hydrogen atom); 96.4
C-H: CC(=O)C1[C]=CC1 + [H] (hydrogen atom); 111.7
C-H: CC(=O)C1C=[C]C1 + [H] (hydrogen atom); 111.7

### CSCC=CN(C)C

C-S: C[S] + [CH2]C=CN(C)C; 57.9
C-N: C[N]C=CCSC + [CH3] (methyl radical); 66.7
C-S: [CH3] (methyl radical) + CN(C)C=CC[S]; 73.2
C-H: CS[CH]C=CN(C)C + [H] (hydrogen atom); 81.5
C-H: [CH2]N(C)C=CCSC + [H] (hydrogen atom); 91.3
C-H: [CH2]SCC=CN(C)C + [H] (hydrogen atom); 93.5
C-C: [CH2]SC + [CH]=CN(C)C; 95.0
C-N: [CH]=CCSC + C[N]C; 95.8
C-H: CSCC=[C]N(C)C + [H] (hydrogen atom); 106.2
C-H: CSC[C]=CN(C)C + [H] (hydrogen atom); 110.9